## Calculated conformers of C1CNCC[C@@]23CCC[C@@H]2N(CCC[C@@H]2CCOC2)CO[C@@H]3C1 (isolated molecules, atoms numbered as in the SMILES, hydrogens last, ±0.4 kJ/mol)

| conformer | shape | relative energy (kJ/mol) |
| --- | --- | --- |
| 1 | C10-N11-C12-C13 -169°; N11-C12-C13-C14 48°; C12-C13-C14-C15 55°; C13-C14-C15-C16 176°; C5 on C6 equatorial; C7 on C6 axial; C9 on C10 equatorial; C12 on N11 equatorial; C23 on C22 equatorial | 0.0 |
| 2 | C10-N11-C12-C13 -153°; N11-C12-C13-C14 63°; C12-C13-C14-C15 179°; C13-C14-C15-C16 -73°; C5 on C6 equatorial; C7 on C6 axial; C9 on C10 equatorial; C12 on N11 equatorial; C23 on C22 equatorial | 5.1 |
| 3 | C10-N11-C12-C13 -161°; N11-C12-C13-C14 174°; C12-C13-C14-C15 178°; C13-C14-C15-C16 177°; C5 on C6 equatorial; C7 on C6 axial; C9 on C10 equatorial; C12 on N11 equatorial; C23 on C22 equatorial | 6.0 |
| 4 | C10-N11-C12-C13 -157°; N11-C12-C13-C14 57°; C12-C13-C14-C15 174°; C13-C14-C15-C16 176°; C5 on C6 equatorial; C7 on C6 axial; C9 on C10 equatorial; C12 on N11 equatorial; C23 on C22 equatorial | 8.7 |
| 5 | C10-N11-C12-C13 -169°; N11-C12-C13-C14 -111°; C12-C13-C14-C15 179°; C13-C14-C15-C16 -64°; C5 on C6 equatorial; C7 on C6 axial; C9 on C10 equatorial; C12 on N11 equatorial; C23 on C22 equatorial | 14.2 |